**Calculated geometry and vibrations (isolated molecules, Å, at the energy minimum)**

C[S@@](=O)[C@H]1CCC=C1Cl, C6H9ClOS

Harmonic vibrations (cm^-1): 45, 99, 138, 195, 223, 239, 247, 318, 343, 419, 473, 500, 648, 701, 730, 813, 858, 874, 928, 949, 954, 984, 1043, 1054, 1097, 1109, 1174, 1235, 1253, 1270, 1294, 1330, 1331, 1355, 1452, 1470, 1495, 1515, 1667, 3040, 3048, 3070, 3078, 3084, 3120, 3156, 3159, 3216
Zero-point energy: 3.831 eV
Entropy at 298.15 K (vibrations below 60 cm^-1 counted as 60): 405.3 J/(mol K)
Rotational constants (GHz): 1.596, 1.020, 0.767

18
C6H9ClOS
Cl 1.5091 2.6092 -0.5955
C 0.3889 1.3067 -0.6876
H 1.0235 -0.5130 2.9235
C -1.5899 0.0612 -0.6989
H -1.4744 2.3468 -0.5521
C 0.8703 -0.1047 -0.7645
C -0.9388 1.4138 -0.6440
S 1.8108 -0.6357 0.7287
H -2.0933 -0.1588 0.2452
O 1.8145 -2.1186 0.6757
C -0.4200 -0.9105 -0.9794
C 0.6016 -0.1838 1.9773
H -0.4539 -1.2472 -2.0132
H -0.4296 -1.8024 -0.3537
H -2.3506 0.0092 -1.4774
H 0.4577 0.8944 1.9862
H -0.3306 -0.7116 1.7863
H 1.6046 -0.2549 -1.5565

CCN1CCO[C@@H](C=O)C1, C7H13NO2

Harmonic vibrations (cm^-1): 59, 81, 132, 154, 159, 245, 268, 304, 392, 411, 422, 470, 487, 568, 626, 806, 823, 874, 906, 921, 975, 1008, 1077, 1085, 1102, 1116, 1133, 1166, 1176, 1186, 1234, 1254, 1285, 1306, 1324, 1343, 1358, 1382, 1397, 1403, 1416, 1421, 1440, 1486, 1496, 1501, 1502, 1507, 1522, 1786, 2926, 2930, 2938, 2959, 2980, 3013, 3049, 3065, 3077, 3120, 3121, 3127, 3134
Zero-point energy: 5.451 eV
Entropy at 298.15 K (vibrations below 60 cm^-1 counted as 60): 413.8 J/(mol K)
Rotational constants (GHz): 1.819, 1.008, 0.682

23
C7H13NO2
H 0.0698 0.9028 -2.5818
H 1.9673 -0.7228 -2.3393
N 0.2093 0.3597 -0.6006
O 0.1805 -2.5347 2.5807
C -0.0323 -0.0085 -1.9905
C -0.0842 -0.7380 0.3081
C -0.6058 1.5079 -0.2298
O -0.5783 0.8328 2.0910
H -1.0680 -0.3621 -2.1231
C 0.1888 -0.2976 1.7343
C -0.3168 1.9067 1.2008
H 0.7949 -1.1962 -3.5755
H -1.6808 1.2853 -0.3323
H -0.3657 2.3395 -0.8937
H -0.7214 -1.0455 3.6072
H 0.7317 2.2099 1.2916
H 0.5467 -1.5954 0.0867
C -0.1493 -1.3842 2.7270
C 0.9427 -1.0504 -2.5065
H 0.8066 -2.0161 -2.0236
H -1.1383 -1.0543 0.2265
H 1.2597 -0.0672 1.8293
H -0.9570 2.7281 1.5136

C1CC[C@@]23CCCC[C@H]2CNC[C@@H]3COC1, C14H25NO

Harmonic vibrations (cm^-1): 74, 87, 125, 166, 186, 209, 241, 252, 261, 285, 311, 348, 349, 381, 398, 438, 452, 470, 481, 522, 544, 557, 582, 601, 658, 759, 779, 802, 835, 852, 861, 890, 902, 921, 940, 960, 967, 978, 989, 1003, 1027, 1038, 1066, 1083, 1092, 1109, 1114, 1120, 1141, 1156, 1158, 1162, 1177, 1194, 1200, 1223, 1248, 1252, 1259, 1266, 1288, 1301, 1309, 1314, 1319, 1339, 1345, 1363, 1370, 1374, 1377, 1381, 1391, 1393, 1395, 1399, 1409, 1413, 1425, 1430, 1483, 1484, 1486, 1494, 1495, 1503, 1509, 1511, 1518, 1518, 1525, 1531, 2952, 2981, 2992, 2994, 3005, 3014, 3015, 3024, 3031, 3032, 3034, 3042, 3052, 3058, 3059, 3066, 3072, 3072, 3078, 3079, 3082, 3096, 3101, 3118, 3556
Zero-point energy: 10.383 eV
Entropy at 298.15 K (vibrations below 60 cm^-1 counted as 60): 477.3 J/(mol K)
Rotational constants (GHz): 0.744, 0.487, 0.389

41
C14H25NO
C -1.7328 -0.7502 -2.4556
C 0.7065 -1.0603 -0.5516
H -0.7798 0.0850 -4.1892
C -0.5077 -0.5594 -3.3539
C 0.0970 2.6149 0.7850
H 2.5291 -1.1899 0.5992
C 0.2305 2.3250 2.2789
C -1.9490 0.3860 -1.4456
H -0.0343 0.7141 3.6903
H 1.2892 2.3776 2.5513
C 1.3635 -0.6903 -1.8763
C 0.0704 0.1280 0.2413
H -0.0913 -1.7762 -0.7552
H 1.6618 -1.6130 -2.3909
C 1.7035 -1.8464 0.2898
N 0.9974 -2.4724 1.4066
H 2.2674 -0.1077 -1.6920
H 2.1426 -2.6416 -0.3161
O 0.5824 0.1014 -2.7449
H -0.1783 -1.5208 -3.7653
H -1.9226 0.8746 0.6178
H 0.3049 -1.6625 3.2240
H -0.9556 2.7632 0.5329
H -1.6919 -1.7057 -1.9327
H -3.0225 0.5659 -1.3640
C -0.2846 0.9344 2.6494
H -1.5137 1.3086 -1.8347
H 1.6655 -2.8920 2.0353
H -0.9233 -1.8134 1.9846
C -1.4498 0.1269 -0.0171
H 0.5442 1.7447 -1.1394
H -0.2821 3.0933 2.8601
C 0.6808 1.5017 -0.0882
H -1.3731 0.8909 2.5781
H -2.5963 -0.8132 -3.1213
H 0.5996 3.5549 0.5499
H -1.8525 -0.8373 0.3088
C 0.3710 -0.1040 1.7477
H 1.4487 0.0619 1.8642
C 0.1235 -1.5462 2.1537
H 1.7617 1.4498 0.0854

C1CC[C@@]23CCCC[C@H]2CNC[C@H]3COC1, C14H25NO

Harmonic vibrations (cm^-1): 77, 102, 146, 163, 184, 205, 232, 250, 279, 306, 321, 330, 349, 386, 398, 410, 438, 458, 487, 509, 529, 560, 576, 607, 671, 778, 794, 807, 828, 860, 871, 878, 897, 914, 938, 952, 961, 964, 996, 1016, 1024, 1038, 1054, 1067, 1079, 1092, 1113, 1117, 1124, 1143, 1165, 1175, 1192, 1196, 1210, 1221, 1241, 1246, 1264, 1284, 1292, 1295, 1313, 1318, 1326, 1328, 1354, 1358, 1371, 1373, 1378, 1382, 1386, 1392, 1394, 1405, 1409, 1413, 1415, 1436, 1480, 1483, 1488, 1490, 1494, 1495, 1498, 1503, 1509, 1513, 1518, 1529, 2954, 2990, 2998, 3008, 3011, 3016, 3018, 3022, 3025, 3027, 3029, 3036, 3038, 3055, 3059, 3065, 3068, 3070, 3074, 3077, 3084, 3087, 3091, 3140, 3500
Zero-point energy: 10.374 eV
Entropy at 298.15 K (vibrations below 60 cm^-1 counted as 60): 475.1 J/(mol K)
Rotational constants (GHz): 0.737, 0.500, 0.373

41
C14H25NO
H -2.0876 2.3304 1.6521
H -1.1840 -2.1064 -1.7994
C 1.2601 -0.7370 -2.2423
H -3.1157 1.8825 -0.3879
C -0.4819 1.4249 0.5244
C 1.7972 -0.7684 2.4548
H 2.5278 1.0759 3.3042
N -2.9952 1.1008 0.2456
C -1.8904 1.3828 1.1467
H 0.1466 1.1073 2.5504
C 0.0211 -1.0964 0.5552
H -2.7236 -0.9555 0.1339
O 1.8172 1.4631 1.3993
H 1.4753 -1.6669 -1.7088
H -0.2771 -1.9604 -0.0385
H -2.0972 -1.1564 -2.9463
H 2.1389 -0.5200 -2.8524
H -1.9071 0.6118 1.9228
C -0.1697 0.1645 -0.3246
H 3.4667 0.4801 1.9320
H 0.8527 1.3217 -1.8090
H 2.1917 -1.2496 0.3922
H 1.4103 -2.5109 1.3050
H -3.5291 -0.2411 -1.2522
H 0.9213 -0.7207 3.1054
C 0.0417 -0.9365 -3.1344
H 2.5182 -1.4008 2.9786
H -0.6889 -1.0702 1.3866
H -0.0868 -0.0465 -3.7581
C 0.4579 1.7106 1.6941
C -1.2170 -1.1346 -2.2987
H 0.1893 -1.7798 -3.8111
H 1.9387 0.5815 -0.6627
C 2.4549 0.5992 2.3194
H -0.4440 2.2751 -0.1671
H 0.3460 2.7581 1.9911
H -1.4293 0.9240 -1.8629
C -2.7146 -0.0943 -0.5409
C -1.3871 -0.0096 -1.2816
C 1.0419 0.4004 -1.2465
C 1.4107 -1.4329 1.1316

[SiH3]c1cc([C@@H]2CO2)no1, C5H7NO2Si

Harmonic vibrations (cm^-1): 63, 83, 111, 113, 214, 220, 395, 439, 463, 585, 651, 684, 707, 728, 834, 858, 903, 929, 940, 955, 969, 991, 996, 1025, 1099, 1113, 1160, 1175, 1225, 1272, 1387, 1462, 1505, 1531, 1611, 2274, 2282, 2283, 3114, 3172, 3213, 3276
Zero-point energy: 3.038 eV
Entropy at 298.15 K (vibrations below 60 cm^-1 counted as 60): 396.9 J/(mol K)
Rotational constants (GHz): 3.857, 0.719, 0.636

16
C5H7NO2Si
H 3.1554 -2.3491 -1.3098
H -3.2249 2.1363 0.9413
Si 2.3584 -2.2352 -0.0782
H -2.4500 0.4995 1.2705
C 1.3127 -0.6921 -0.1428
C -0.1655 0.9276 -0.2094
C -1.3998 1.7302 -0.2237
H -0.8147 -1.2198 -0.0859
N 0.9977 1.5215 -0.2758
O -2.5464 1.0765 -0.7719
H 3.2495 -2.1778 1.0914
H -1.2740 2.7648 -0.5146
C -2.5355 1.3649 0.6254
C -0.0308 -0.4856 -0.1268
O 1.9428 0.5060 -0.2281
H 1.4251 -3.3675 0.0383

CC(C)c1ncc2nc(F)c(F)nc2n1, C9H8F2N4

Harmonic vibrations (cm^-1): 29, 60, 119, 153, 158, 225, 253, 260, 265, 304, 336, 340, 416, 443, 467, 475, 505, 547, 609, 628, 687, 732, 753, 778, 779, 845, 905, 915, 940, 976, 983, 997, 1074, 1136, 1197, 1206, 1234, 1260, 1304, 1336, 1357, 1383, 1399, 1400, 1422, 1472, 1483, 1495, 1500, 1509, 1524, 1531, 1603, 1638, 1667, 3039, 3040, 3084, 3117, 3119, 3124, 3130, 3176
Zero-point energy: 4.577 eV
Entropy at 298.15 K (vibrations below 60 cm^-1 counted as 60): 459.7 J/(mol K)
Rotational constants (GHz): 1.721, 0.315, 0.282

23
C9H8F2N4
C 0.4248 0.2813 0.4532
C 2.5663 1.4740 0.8687
C 1.4532 0.1753 2.7141
H 0.5055 -0.1244 3.1603
H 2.4166 2.1054 -0.0065
H 3.1496 0.6036 0.5715
H 2.0188 0.7347 3.4581
H 3.1385 2.0394 1.6032
C -0.9594 -1.1131 -1.3615
H 2.0134 -0.7223 2.4562
N 0.9837 -0.8703 -0.0171
C -2.7909 -1.3392 -2.6246
C 0.2990 -1.5481 -0.9060
C -1.4455 0.0827 -0.8149
N -2.6633 0.5791 -1.2003
N -0.7444 0.7800 0.0976
H 0.7197 -2.4674 -1.2957
H 0.6466 1.9139 1.7357
C 1.2337 1.0355 1.4714
C -3.2938 -0.1164 -2.0695
F -4.4729 0.2953 -2.4913
F -3.5393 -1.9648 -3.5130
N -1.6599 -1.8341 -2.2895